Distorted molecules: calculated positions (Å) and forces (eV/Å, ±0.009); atoms in the order of the SMILES, hydrogens last

## CC(C)[C@H]1C=CCC[C@H]1c1cccs1

Energy above the relaxed shape: 1.78 eV

32
positions, forces
C 1.07 -1.86 -1.51 -2.18 -1.63 -0.06
C 1.23 -1.44 -0.07 -0.53 2.71 -0.36
C 1.92 -2.51 0.76 -3.07 -0.40 -1.47
C -0.18 -1.04 0.50 0.37 -1.05 0.61
C 0.02 -0.39 1.91 -0.47 -3.26 -4.67
C -0.84 0.44 2.31 -1.49 5.67 5.91
C -1.94 1.12 1.62 -1.28 -0.90 -1.26
C -2.33 0.27 0.43 0.53 0.03 -1.20
C -1.10 -0.19 -0.38 1.84 2.94 2.07
C -0.39 1.05 -0.90 0.56 0.60 -1.70
C 0.58 1.94 -0.41 -1.36 -1.39 0.69
C 0.86 3.00 -1.29 -1.03 -1.01 -2.27
C 0.22 2.86 -2.57 2.21 1.63 2.97
S -0.75 1.53 -2.61 -0.77 -1.49 1.45
H 0.38 -2.77 -1.62 0.50 1.28 0.40
H 1.94 -2.26 -1.93 1.88 -0.30 -0.61
H 0.69 -1.10 -2.19 0.02 0.17 0.19
H 1.85 -0.45 -0.12 -0.83 -1.67 0.35
H 1.21 -3.38 0.72 1.09 0.49 0.14
H 2.82 -2.68 0.27 1.75 -0.85 -0.42
H 2.04 -2.23 1.76 0.44 0.39 1.54
H -0.77 -2.02 0.58 0.86 0.85 0.39
H 0.73 -0.84 2.48 1.98 -0.72 1.73
H -0.68 0.97 3.38 -0.14 -1.49 -2.12
H -2.84 1.23 2.22 0.22 -0.04 0.49
H -1.71 2.11 1.26 0.58 0.53 0.08
H -2.76 -0.65 0.77 -0.87 -0.59 0.35
H -3.01 0.81 -0.25 -0.05 -0.25 0.21
H -1.40 -0.72 -1.20 -0.84 -1.54 -2.03
H 0.98 1.77 0.62 -0.28 0.53 -1.05
H 1.55 3.76 -1.05 0.55 0.82 0.02
H 0.36 3.57 -3.35 -0.18 -0.06 -0.38

## [N-]=[N+]=CCS

Energy above the relaxed shape: 1.16 eV

9
positions, forces
N 0.25 -0.44 2.60 0.01 0.25 -0.07
N -0.09 0.08 1.65 -1.09 0.83 -3.19
C -0.51 0.58 0.42 1.93 -3.89 2.16
C -0.19 -0.34 -0.83 -5.97 -2.08 4.32
S 1.05 0.07 -1.74 5.23 1.96 -4.10
H -0.97 1.51 0.48 -0.52 1.16 -0.26
H -1.04 -0.28 -1.51 -0.22 0.36 0.18
H -0.24 -1.47 -0.63 0.24 1.51 0.68
H 2.01 0.06 -0.84 0.39 -0.09 0.27

## Nc1ccc(N([SiH3])C(=O)O)cc1

Energy above the relaxed shape: 0.38 eV

22
positions, forces
N 0.71 3.73 -0.89 0.19 -0.16 -0.05
C 0.44 2.39 -0.60 -1.99 0.93 0.97
C -0.70 2.03 0.11 -0.33 0.26 0.14
C -0.94 0.71 0.46 -0.02 -0.02 0.02
C -0.04 -0.28 0.10 -0.14 -0.37 0.14
N -0.26 -1.65 0.47 -0.03 -0.01 0.02
Si 0.72 -2.52 1.64 -0.01 -0.02 0.02
C -1.27 -2.39 -0.05 -0.04 0.01 -0.01
O -1.45 -3.55 0.27 0.00 -0.03 0.00
O -2.03 -1.75 -0.96 0.01 -0.01 0.00
C 1.11 0.06 -0.62 -1.13 -1.96 0.96
C 1.26 1.36 -0.90 5.47 1.81 -3.38
H 1.31 3.87 -1.69 0.04 -0.01 -0.03
H -0.11 4.31 -0.95 0.00 -0.05 0.00
H -1.41 2.80 0.41 -0.05 -0.03 0.03
H -1.82 0.45 1.02 0.02 0.00 -0.01
H 1.73 -1.53 2.07 0.01 0.00 0.00
H 1.39 -3.67 1.02 0.00 0.01 0.00
H -0.09 -2.94 2.79 0.01 0.00 -0.01
H -2.68 -2.40 -1.24 0.01 0.01 0.01
H 1.81 -0.70 -0.91 0.05 0.19 -0.06
H 2.24 1.65 -1.50 -2.05 -0.56 1.24

## CCC[C@H](N)CO

Energy above the relaxed shape: 0.75 eV

20
positions, forces
C -0.41 2.84 0.24 -0.01 0.01 -0.02
C 0.38 1.55 0.28 0.00 -0.04 -0.02
C -0.50 0.32 0.09 -0.05 -0.01 0.01
C 0.25 -1.00 0.17 0.16 -0.26 0.08
N 1.26 -1.21 -0.86 -0.01 -0.12 0.03
C -0.71 -2.18 0.09 -1.83 0.81 0.73
O -0.18 -3.43 0.30 5.72 0.04 -3.15
H -1.17 2.86 1.02 0.00 0.00 0.00
H -0.93 2.95 -0.72 0.01 0.00 0.02
H 0.23 3.71 0.37 0.00 -0.01 0.00
H 0.90 1.47 1.24 0.00 0.00 0.00
H 1.16 1.57 -0.49 0.00 0.01 0.01
H -1.29 0.33 0.85 0.02 -0.02 -0.02
H -1.00 0.39 -0.88 -0.01 0.00 -0.01
H 0.77 -1.06 1.13 0.02 0.02 0.01
H 2.07 -0.62 -0.71 0.01 -0.06 -0.01
H 0.89 -0.96 -1.77 0.00 -0.02 0.01
H -1.26 -2.13 -0.85 0.03 0.06 -0.12
H -1.43 -2.14 0.91 -0.38 0.75 -0.08
H 0.79 -3.27 -0.31 -3.70 -1.14 2.53